Enthalpies of isomers of C12H25N5O4, computed (isolated molecules, 298.15 K, ±1.3 kJ/mol)

{"isomer": "NC(=O)[C@]1([C@H](O)[C@@H]2CCCCCN2)[C@@H](NO)NC[C@H]1NO", "relative_enthalpy_kj_per_mol": 0.0}
{"isomer": "NC(=O)[C@]1([C@H](O)[C@@H]2CCCCCN2)[C@@H](NO)NC[C@@H]1NO", "relative_enthalpy_kj_per_mol": 2.8}
{"isomer": "NC(=O)[C@]1([C@H](O)[C@@H]2CCCCCN2)[C@H](NO)NC[C@H]1NO", "relative_enthalpy_kj_per_mol": 3.9}
{"isomer": "NC(=O)[C@]1([C@H](O)[C@H]2CCCCCN2)[C@@H](NO)NC[C@@H]1NO", "relative_enthalpy_kj_per_mol": 13.3}